Electron affinities of radicals (computed, gas phase, 298.15 K, ±3 kJ/mol)

radical: anion; electron affinity (kJ/mol)
[CH2]S(=O)(=O)N1CCC(c2ccccc2)C1: [CH2-]S(=O)(=O)N1CCC(c2ccccc2)C1; 219.8